## Geometry and vibrations of CSCN(C)C(=O)CC(F)(F)F, C6H10F3NOS, calculated (isolated molecules, Å, at the energy minimum)

Vibrational wavenumbers, cm⁻¹: 28, 36, 55, 61, 93, 116, 162, 179, 192, 233, 274, 318, 346, 400, 449, 504, 532, 544, 584, 625, 709, 730, 759, 818, 867, 884, 953, 978, 994, 1034, 1085, 1156, 1164, 1185, 1234, 1277, 1296, 1316, 1341, 1365, 1378, 1448, 1455, 1471, 1480, 1488, 1494, 1498, 1545, 1721, 3043, 3053, 3070, 3105, 3108, 3145, 3155, 3160, 3166, 3204
Zero-point energy: 4.529 eV
Entropy at 298.15 K (vibrations below 60 cm^-1 counted as 60): 490.9 J/(mol K)
Rotational constants (GHz): 1.369, 0.488, 0.472

22
CSCN(C)C(=O)CC(F)(F)F C6H10F3NOS
C -1.680 -0.343 -1.143
F -2.668 1.502 -2.195
H 2.123 -1.956 0.644
H 1.880 -1.379 -1.689
H -2.668 -0.753 -0.953
H 1.928 0.315 -1.169
C 1.272 -0.531 -1.373
N 0.539 -0.885 -0.173
H 0.606 -0.258 -2.180
C 1.356 -1.252 0.966
S 2.253 0.134 1.705
H 0.253 1.471 1.478
C -0.804 -0.782 0.022
H 0.715 -1.714 1.708
H -1.336 -0.687 -2.114
C -1.830 1.157 -1.211
H 1.275 1.947 2.842
F -0.661 1.770 -1.457
F -2.307 1.667 -0.077
C 0.855 1.101 2.304
H 0.237 0.509 2.973
O -1.336 -1.032 1.092